Calculated geometry and vibrations (isolated molecules, Å, at the energy minimum):

**C[C@@H]1NCS[C@@H](S(N)(=O)=O)[C@@]1(C[C@@H](O)OC(F)(F)F)[N+](=O)[O-], C8H14F3N3O6S2**

Vibrational wavenumbers, cm⁻¹: 22, 40, 52, 58, 81, 88, 103, 127, 138, 173, 178, 190, 201, 212, 233, 239, 261, 274, 284, 319, 339, 346, 365, 369, 381, 408, 416, 431, 442, 459, 502, 520, 533, 547, 567, 583, 614, 624, 661, 677, 685, 706, 713, 739, 788, 822, 843, 850, 883, 902, 912, 966, 975, 1019, 1051, 1081, 1090, 1096, 1120, 1138, 1149, 1170, 1178, 1186, 1192, 1215, 1254, 1262, 1285, 1303, 1318, 1322, 1330, 1375, 1380, 1384, 1399, 1420, 1427, 1430, 1460, 1479, 1481, 1494, 1514, 1517, 1571, 1608, 3048, 3084, 3085, 3112, 3113, 3117, 3129, 3146, 3147, 3150, 3525, 3536, 3659, 3838
Zero-point energy: 689 kJ/mol
Entropy at 298.15 K (vibrations below 60 cm^-1 counted as 60): 636.2 J/(mol K)
Rotational constants (GHz): 0.341, 0.209, 0.189

36
C[C@@H]1NCS[C@@H](S(N)(=O)=O)[C@@]1(C[C@@H](O)OC(F)(F)F)[N+](=O)[O-] C8H14F3N3O6S2
O 2.86 -1.68 0.21
H -1.53 -0.42 2.99
H 1.42 -3.08 -1.43
H -1.11 1.36 0.99
F -2.26 2.58 -3.13
N 0.92 0.42 2.53
H 2.84 0.15 1.80
H -2.19 -0.02 0.85
H 2.48 1.79 2.39
N -0.62 -1.82 -0.13
O -1.09 2.19 -1.27
O -3.19 1.35 -0.74
F -0.45 3.68 -2.70
S 2.34 -1.08 -0.98
C 2.08 0.93 1.86
S 1.75 1.55 0.17
O 3.17 -0.35 -1.87
F -0.36 1.61 -3.29
C -0.15 -0.46 0.41
H 0.24 1.16 2.69
H 0.59 0.34 -1.47
H 2.01 -2.27 -2.81
O -0.03 -2.82 0.26
C -1.86 1.01 -0.95
O -1.55 -1.83 -0.91
H -1.36 -2.05 2.32
N 1.58 -2.20 -1.90
H -0.40 -1.56 3.71
C -1.04 2.51 -2.57
H 1.09 -1.49 1.82
C 1.00 0.05 -0.51
C 0.32 -0.73 1.88
H -3.58 1.61 -1.58
C -0.82 -1.22 2.77
C -1.35 0.49 0.38
H -1.75 0.30 -1.76

**C[C@@H]1NCS[C@@H](S(N)(=O)=O)[C@]1(C[C@@H](O)OC(F)(F)F)[N+](=O)[O-], C8H14F3N3O6S2**

Vibrational wavenumbers, cm⁻¹: 24, 35, 47, 67, 83, 101, 111, 145, 151, 166, 179, 199, 203, 211, 227, 237, 247, 281, 299, 316, 328, 338, 364, 369, 384, 414, 445, 458, 486, 508, 519, 531, 552, 563, 568, 622, 627, 634, 660, 674, 687, 698, 740, 754, 802, 834, 849, 877, 883, 894, 903, 940, 978, 1029, 1053, 1075, 1085, 1108, 1117, 1150, 1167, 1170, 1194, 1200, 1202, 1232, 1252, 1279, 1286, 1299, 1312, 1317, 1360, 1376, 1379, 1393, 1396, 1412, 1420, 1437, 1474, 1481, 1496, 1502, 1513, 1523, 1595, 1607, 3060, 3065, 3075, 3093, 3110, 3123, 3137, 3142, 3158, 3162, 3528, 3545, 3647, 3694
Zero-point energy: 692 kJ/mol
Entropy at 298.15 K (vibrations below 60 cm^-1 counted as 60): 630.0 J/(mol K)
Rotational constants (GHz): 0.399, 0.171, 0.146

36
C[C@@H]1NCS[C@@H](S(N)(=O)=O)[C@]1(C[C@@H](O)OC(F)(F)F)[N+](=O)[O-] C8H14F3N3O6S2
C 2.02 -0.14 -0.93
F 4.47 -0.62 -2.08
H -0.03 2.71 1.94
F 4.54 1.42 -2.78
H -1.90 1.17 0.09
C 4.06 0.63 -1.84
H -2.64 -3.19 -0.87
O 1.42 -1.21 1.73
C -2.78 -0.42 1.92
N -2.09 -2.78 -1.61
C -1.22 1.18 0.95
N 0.76 -0.19 1.79
O 1.68 -1.31 -1.57
H -1.45 0.75 2.93
H -1.63 3.21 1.39
F 4.59 0.99 -0.67
H -3.28 -0.69 2.84
C -0.12 0.14 0.57
H 2.68 -0.40 -0.12
H 1.29 1.62 -0.03
O -0.88 -0.83 -2.43
C -0.76 2.62 1.14
C 0.85 0.73 -0.46
C -0.77 -1.22 0.18
O -2.96 -0.53 -1.14
O 0.79 0.61 2.71
N -2.02 0.78 2.10
O 2.72 0.75 -1.84
H -0.33 3.02 0.23
H 0.95 -1.12 -2.18
H 0.03 -1.93 -0.01
S -1.76 -1.91 1.52
H -3.50 -0.30 1.12
S -1.73 -1.22 -1.35
H 0.28 1.04 -1.34
H -1.29 -3.34 -1.90

**C[C@@H]1Nc2[nH]nnc2[C@@]1(C#N)C[P@@](C)CC#N, C10H13N6P**

Vibrational wavenumbers, cm⁻¹: 37, 65, 77, 100, 106, 115, 137, 139, 180, 198, 216, 237, 241, 268, 272, 288, 314, 375, 379, 450, 460, 478, 488, 524, 548, 605, 633, 685, 698, 713, 720, 738, 759, 772, 819, 849, 894, 900, 928, 954, 961, 975, 988, 1020, 1078, 1122, 1128, 1167, 1191, 1217, 1224, 1240, 1248, 1297, 1331, 1342, 1355, 1374, 1402, 1426, 1439, 1444, 1460, 1474, 1475, 1496, 1504, 1580, 1662, 2280, 2286, 3027, 3031, 3032, 3045, 3048, 3080, 3108, 3121, 3122, 3131, 3143, 3538, 3677
Zero-point energy: 608 kJ/mol
Entropy at 298.15 K (vibrations below 60 cm^-1 counted as 60): 546.1 J/(mol K)
Rotational constants (GHz): 0.530, 0.456, 0.353

30
C[C@@H]1Nc2[nH]nnc2[C@@]1(C#N)C[P@@](C)CC#N C10H13N6P
C 2.27 -0.50 -0.97
C -0.81 0.11 -1.31
H 0.92 -2.09 -0.95
C 0.79 -2.94 1.99
H 1.75 -3.40 2.19
N -0.00 2.26 -1.01
C 1.69 -1.66 -0.31
N -0.55 -0.38 -3.38
C -0.67 2.63 1.37
H 0.81 1.25 0.66
N -3.60 0.95 0.54
H 0.23 -3.55 1.28
C -0.16 1.63 0.35
H 0.90 2.69 -1.11
C -0.22 1.20 -1.87
H 0.37 1.38 -3.91
H 2.48 -2.40 -0.16
H -1.63 3.03 1.07
C -0.74 -0.84 1.06
H -0.77 2.15 2.34
C -1.07 0.35 0.14
H 0.04 3.45 1.47
N -1.01 -0.84 -2.25
N 2.72 0.46 -1.44
C -2.49 0.69 0.35
N -0.08 0.89 -3.16
H -1.24 -1.72 0.65
H -1.17 -0.66 2.05
P 1.04 -1.22 1.39
H 0.23 -2.90 2.93

**C[C@@H]1Nc2[nH]nnc2[C@@]1(C#N)C[P@](C)CC#N, C10H13N6P**

Vibrational wavenumbers, cm⁻¹: 35, 40, 75, 84, 100, 122, 134, 138, 186, 211, 225, 235, 262, 278, 289, 308, 358, 374, 394, 424, 434, 499, 504, 515, 571, 615, 660, 663, 677, 688, 717, 739, 755, 781, 806, 857, 893, 921, 928, 945, 955, 976, 1006, 1045, 1054, 1087, 1132, 1161, 1184, 1202, 1224, 1244, 1260, 1284, 1331, 1332, 1349, 1367, 1397, 1420, 1427, 1449, 1455, 1475, 1479, 1497, 1505, 1576, 1652, 2278, 2290, 3019, 3028, 3038, 3066, 3077, 3086, 3117, 3118, 3126, 3129, 3135, 3560, 3680
Zero-point energy: 608 kJ/mol
Entropy at 298.15 K (vibrations below 60 cm^-1 counted as 60): 545.0 J/(mol K)
Rotational constants (GHz): 0.573, 0.441, 0.329

30
C[C@@H]1Nc2[nH]nnc2[C@@]1(C#N)C[P@](C)CC#N C10H13N6P
C 1.17 0.23 0.27
H 1.06 0.50 -0.79
H -1.17 2.55 2.60
N -1.52 1.65 -0.69
N -0.00 0.06 3.53
P 2.01 -1.40 0.44
N 0.55 -1.01 -2.96
C -0.22 0.39 0.93
N -2.56 -1.78 -0.82
C 3.52 -0.95 -0.50
H 1.87 -3.24 -1.13
C 1.17 -2.43 -0.87
H -3.34 -0.37 -2.09
H 1.85 0.95 0.73
C 0.82 -1.68 -2.06
H -2.53 1.70 1.87
H -2.25 2.34 -0.83
N -2.72 -0.51 -1.32
C -0.79 1.83 0.60
H 4.10 -0.23 0.09
C -0.11 0.19 2.38
C -1.70 2.39 1.67
C -1.27 -0.44 0.26
H 3.29 -0.51 -1.47
H 0.05 2.51 0.43
H -2.11 3.35 1.34
N -1.67 -1.73 0.13
H 4.14 -1.83 -0.64
C -1.92 0.33 -0.65
H 0.27 -2.87 -0.45

**C[C@@H]1Nc2nnccc2N1C[C@@H](C(F)(F)F)S(C)(=O)=O, C10H13F3N4O2S**

Vibrational wavenumbers, cm⁻¹: 22, 28, 40, 49, 81, 97, 137, 142, 173, 191, 224, 249, 263, 275, 280, 292, 306, 310, 320, 351, 404, 447, 461, 502, 513, 522, 541, 553, 581, 599, 619, 621, 677, 726, 754, 783, 792, 820, 836, 841, 884, 913, 949, 965, 978, 982, 1019, 1028, 1064, 1094, 1108, 1132, 1153, 1162, 1180, 1193, 1213, 1236, 1275, 1281, 1295, 1311, 1343, 1361, 1378, 1386, 1395, 1406, 1413, 1433, 1437, 1453, 1458, 1463, 1486, 1502, 1508, 1517, 1628, 1673, 2898, 3039, 3044, 3066, 3106, 3116, 3120, 3136, 3168, 3189, 3194, 3211, 3611
Zero-point energy: 646 kJ/mol
Entropy at 298.15 K (vibrations below 60 cm^-1 counted as 60): 579.5 J/(mol K)
Rotational constants (GHz): 0.587, 0.208, 0.175

33
C[C@@H]1Nc2nnccc2N1C[C@@H](C(F)(F)F)S(C)(=O)=O C10H13F3N4O2S
F -0.43 -2.28 -0.68
C 2.46 -1.11 -1.27
C 3.49 -1.15 -2.24
H 4.14 -2.01 -2.29
H 1.42 2.94 -2.45
H -1.53 1.81 -1.60
H 1.12 -0.68 1.09
C -3.18 -1.12 2.73
C 2.03 0.99 -2.27
H -1.02 3.43 -1.12
N 3.76 -0.21 -3.12
N 3.00 0.92 -3.13
H -1.73 -0.17 0.19
H 1.03 2.49 -0.08
H -3.84 -0.86 1.91
H -1.42 2.26 0.13
C 1.70 0.02 -1.29
H -3.58 -0.74 3.67
S -1.65 -0.27 2.54
N 0.62 0.48 -0.57
C -1.03 -0.64 0.88
H 0.39 0.88 1.45
C 0.35 0.03 0.77
O -1.93 1.14 2.50
F -0.25 -2.82 1.39
H -3.01 -2.19 2.79
C -0.97 -2.12 0.53
C 0.47 1.92 -0.85
N 1.11 2.03 -2.16
H 2.31 -1.93 -0.57
C -0.97 2.38 -0.86
F -2.20 -2.66 0.49
O -0.71 -0.79 3.49

**C[C@@H]1Nc2nnccc2N1C[C@H](C(F)(F)F)S(C)(=O)=O, C10H13F3N4O2S**

Vibrational wavenumbers, cm⁻¹: 30, 41, 55, 75, 79, 89, 137, 150, 161, 183, 193, 242, 258, 267, 284, 292, 314, 352, 372, 380, 418, 453, 461, 500, 507, 525, 552, 554, 562, 605, 616, 624, 693, 703, 741, 761, 783, 820, 850, 859, 876, 907, 954, 955, 981, 984, 1009, 1023, 1033, 1095, 1106, 1121, 1139, 1146, 1184, 1190, 1222, 1260, 1263, 1278, 1286, 1328, 1349, 1358, 1369, 1389, 1391, 1400, 1416, 1421, 1431, 1450, 1454, 1464, 1484, 1495, 1510, 1517, 1626, 1667, 3038, 3063, 3070, 3070, 3085, 3120, 3123, 3130, 3174, 3190, 3201, 3217, 3607
Zero-point energy: 647 kJ/mol
Entropy at 298.15 K (vibrations below 60 cm^-1 counted as 60): 577.2 J/(mol K)
Rotational constants (GHz): 0.520, 0.260, 0.199

33
C[C@@H]1Nc2nnccc2N1C[C@H](C(F)(F)F)S(C)(=O)=O C10H13F3N4O2S
C -0.40 -0.90 0.99
C 1.30 -2.57 0.06
H -3.31 3.02 -0.99
N 1.52 2.11 0.19
H 0.64 -1.53 -2.82
O -0.98 -3.56 -1.89
C 1.46 0.84 0.92
H -0.02 -1.07 2.00
C -2.28 2.81 -0.71
H -0.65 -3.01 0.71
H -0.21 -0.14 -2.06
H -2.65 0.70 -0.29
C -0.16 -2.18 0.18
F 1.90 -2.44 1.25
N 0.18 0.29 0.43
H 2.13 2.82 0.57
O -2.38 -1.69 -1.03
C 0.22 2.49 -0.11
H 1.49 0.08 2.96
C 1.50 1.03 2.43
C -1.93 1.50 -0.31
S -1.09 -2.23 -1.38
F 1.98 -1.80 -0.80
H -1.48 -0.77 1.06
C -0.61 1.35 0.01
F 1.45 -3.83 -0.32
H 2.42 1.55 2.71
N -0.16 3.68 -0.47
N -1.47 3.84 -0.79
H 2.28 0.19 0.61
C -0.32 -1.12 -2.51
H 0.65 1.63 2.76
H -1.01 -1.08 -3.35